Proton affinities, computed (gas phase, 298.15 K, ±2 kJ/mol):

[N-]=[N+]=NCc1ccc(N)cc1:

| ion formed | atom | proton affinity (kJ/mol) |
| --- | --- | --- |
| [N-]=[N+]=NCc1ccc([NH3+])cc1 | N | 872 |

CC(=O)Nc1cnc(O)nc1:

| ion formed | atom | proton affinity (kJ/mol) |
| --- | --- | --- |
| CC(=O)Nc1cnc(O)[nH+]c1 | N | 921 |
| CC(=[OH+])Nc1cnc(O)nc1 | O | 856 |
| CC(=O)Nc1cnc([OH2+])nc1 | O | 750 |

CC(=O)C1COC(C(C)C)C1:

| ion formed | atom | proton affinity (kJ/mol) |
| --- | --- | --- |
| CC(=O)C1C[OH+]C(C(C)C)C1 | O | 879 |
| CC(=[OH+])C1COC(C(C)C)C1 | O | 879 |